Bond lengths and angles (computed, gas phase, atoms numbered as in the SMILES, hydrogens last)

**C(=C/[C@H]1CCNCC[C@@H]2c3ncncc3[C@H]12)/c1ccccc1**

bond	length (Å)
C1=C2	1.339
C2-C3	1.503
C3-C4	1.535
C4-C5	1.523
C5-N6	1.463
N6-C7	1.457
C7-C8	1.522
C8-C9	1.517
C9-C10	1.511
C10:N11	1.322
N11:C12	1.348
C12:N13	1.334
N13:C14	1.347
C14:C15	1.379
C15-C16	1.525
C1-C17	1.476
C17:C18	1.398
C18:C19	1.391
C19:C20	1.390
C20:C21	1.391
C21:C22	1.389
C16-C3	1.533
C22:C17	1.399
C16-C9	1.596
C15:C10	1.384

angle	value (degrees)
C2-C1-C17	127.5
C1-C2-C3	127.7
C2-C3-C4	107.9
C2-C3-C16	108.1
C4-C3-C16	113.9
C3-C4-C5	116.6
C4-C5-N6	113.6
C5-N6-C7	114.5
N6-C7-C8	111.4
C7-C8-C9	111.6
C8-C9-C10	117.1
C8-C9-C16	119.9
C10-C9-C16	85.7
C9-C10-N11	138.6

**C(=C/[C@H]1CCNCCS1)/[C@H]1CC[C@H]2CCSC[C@@H]2C1**

bond	length (Å)
C1=C2	1.337
C2-C3	1.497
C3-C4	1.528
C4-C5	1.524
C5-N6	1.465
N6-C7	1.459
C7-C8	1.519
C8-S9	1.810
C1-C10	1.508
C10-C11	1.536
C11-C12	1.523
C12-C13	1.526
C13-C14	1.526
C14-C15	1.520
C15-S16	1.806
S16-C17	1.805
C17-C18	1.524
C18-C19	1.530
S9-C3	1.830
C19-C10	1.531
C18-C13	1.532

angle	value (degrees)
C2-C1-C10	125.5
C1-C2-C3	125.6
C2-C3-C4	110.9
C2-C3-S9	108.4
C4-C3-S9	113.4
C3-C4-C5	114.9
C4-C5-N6	113.2
C5-N6-C7	113.7
N6-C7-C8	112.9
C7-C8-S9	115.7
C8-S9-C3	98.9
C1-C10-C11	111.7
C1-C10-C19	111.6
C11-C10-C19	109.5

**C(=C/[C@H]1CCNCCS1)/[C@@H]1CC[C@H]2CCSC[C@H]2C1**

bond	length (Å)
C1=C2	1.336
C2-C3	1.502
C3-C4	1.525
C4-C5	1.528
C5-N6	1.459
N6-C7	1.450
C7-C8	1.534
C8-S9	1.805
C1-C10	1.497
C10-C11	1.541
C11-C12	1.522
C12-C13	1.533
C13-C14	1.524
C14-C15	1.526
C15-S16	1.824
S16-C17	1.805
C17-C18	1.527
C18-C19	1.526
S9-C3	1.828
C19-C10	1.543
C18-C13	1.552

angle	value (degrees)
C2-C1-C10	126.4
C1-C2-C3	125.3
C2-C3-C4	110.5
C2-C3-S9	107.1
C4-C3-S9	114.8
C3-C4-C5	117.0
C4-C5-N6	114.7
C5-N6-C7	116.1
N6-C7-C8	116.6
C7-C8-S9	114.5
C8-S9-C3	99.2
C1-C10-C11	110.5
C1-C10-C19	111.0
C11-C10-C19	110.3

**C(=C/[C@H]1CCNCCS1)/[C@@H]1CC[C@H]2CCSC[C@@H]2C1**

bond	length (Å)
C1=C2	1.337
C2-C3	1.496
C3-C4	1.525
C4-C5	1.544
C5-N6	1.453
N6-C7	1.449
C7-C8	1.533
C8-S9	1.806
C1-C10	1.498
C10-C11	1.531
C11-C12	1.523
C12-C13	1.526
C13-C14	1.526
C14-C15	1.520
C15-S16	1.805
S16-C17	1.804
C17-C18	1.524
C18-C19	1.528
S9-C3	1.847
C19-C10	1.530
C18-C13	1.532

angle	value (degrees)
C2-C1-C10	127.7
C1-C2-C3	126.2
C2-C3-C4	111.9
C2-C3-S9	106.8
C4-C3-S9	112.9
C3-C4-C5	113.1
C4-C5-N6	117.9
C5-N6-C7	116.5
N6-C7-C8	116.2
C7-C8-S9	114.1
C8-S9-C3	103.8
C1-C10-C11	110.9
C1-C10-C19	110.3
C11-C10-C19	109.7